Electron affinities of radicals, calculated (gas phase, 298.15 K, ±0.6 kcal/mol):

radical,anion,electron affinity (kcal/mol)
CC(C)c1cccc(C(=O)[CH]C(C)(C)C)c1,CC(C)c1cccc(C(=O)[CH-]C(C)(C)C)c1,48.7
[CH2]C(=O)Nc1coc(Cl)n1,[CH2-]C(=O)Nc1coc(Cl)n1,47.8
CC(=O)[N]c1coc(Cl)n1,CC(=O)[N-]c1coc(Cl)n1,68.8
COC(=O)[C](NC(=O)c1ccccc1)C(C)C,COC(=O)[C-](NC(=O)c1ccccc1)C(C)C,42.0
COC(=O)C([N]C(=O)c1ccccc1)C(C)C,COC(=O)C([N-]C(=O)c1ccccc1)C(C)C,72.6
[O]B(O)CBr,[O-]B(O)CBr,78.2
N#Cc1cccc([N]CN)c1,N#Cc1cccc([N-]CN)c1,54.9
N#Cc1cccc(NC[NH])c1,N#Cc1cccc(NC[NH-])c1,40.3
CC(C)C1=C(C(=O)Nc2ccn(C(F)F)c2)C=N[N]1,CC(C)c1[n-]ncc1C(=O)Nc1ccn(C(F)F)c1,83.2
CC(C)c1[nH]ncc1C(=O)[N]c1ccn(C(F)F)c1,CC(C)c1[nH]ncc1C(=O)[N-]c1ccn(C(F)F)c1,62.4
[CH2]C(=O)NC(C)(C)CC=O,[CH2-]C(=O)NC(C)(C)CC=O,43.9
CC(=O)NC(C)(C)[CH]C=O,CC(=O)NC(C)(C)[CH-]C=O,58.2
CC[C]1CC(C(=O)OC)CCC1=O,CC[C-]1CC(C(=O)OC)CCC1=O,39.6
CCC1C[C](C(=O)OC)CCC1=O,CCC1C[C-](C(=O)OC)CCC1=O,42.8
CCC1CC(C(=O)OC)C[CH]C1=O,CCC1CC(C(=O)OC)C[CH-]C1=O,42.5
CS[CH]C(=O)OC(=O)CP(C)C,CS[CH-]C(=O)OC(=O)CP(C)C,50.9
CSCC(=O)OC(=O)[CH]P(C)C,CSCC(=O)OC(=O)[CH-]P(C)C,60.6
CN(C)c1nc([S])cc(C(F)(F)F)n1,CN(C)c1nc([S-])cc(C(F)(F)F)n1,76.5